## Calculated geometry (isolated molecules, Å, at the energy minimum)

### C1CC[C@H]2CCC[C@H](CO[C@H]3CCNC3)[C@@H]2CC1, C16H29NO

Rotational constants (GHz): 0.926, 0.193, 0.177

47
C16H29NO
O 2.25 0.56 0.74
H -4.03 -0.77 -0.28
H -1.16 -0.04 -3.98
C -3.52 -0.59 -2.36
H 2.23 2.48 1.49
C 0.89 0.65 0.36
H -3.52 0.31 -4.32
H 4.61 1.33 0.90
C 0.70 -1.84 0.02
H -3.62 1.44 -2.99
H 3.80 1.14 4.56
H 1.65 -1.93 0.54
H -4.58 -0.80 -2.52
H -2.62 -2.06 1.00
H 1.36 -0.38 -1.40
H -0.40 -3.15 1.33
C -1.63 0.80 -3.45
H 1.72 1.83 3.73
C 2.61 1.49 1.75
H -3.00 -1.52 -2.62
N 4.44 0.32 2.75
H -1.95 -2.64 -0.52
H -0.40 -1.48 1.84
H 0.69 -2.59 -0.78
H -1.78 0.22 0.51
C 2.14 1.02 3.14
H 0.13 1.35 -2.37
H 3.26 -0.51 4.29
H 4.49 2.36 2.34
C -3.31 -0.23 -0.89
H -1.35 1.79 -1.55
C -0.77 -0.30 -1.31
H 4.26 -0.53 2.23
C 3.42 0.44 3.80
H -0.83 -1.13 -2.03
H 1.38 0.25 3.03
H 0.71 1.64 -0.09
C -1.81 -1.90 0.28
H -3.56 0.83 -0.78
C -3.12 0.53 -3.32
C 0.60 -0.46 -0.63
H 0.25 0.58 1.25
C -0.88 1.00 -2.14
C -1.92 -0.50 -0.31
C -0.47 -2.13 0.96
C 4.13 1.44 1.87
H -1.49 1.68 -4.08

### C1CC[C@H]2CCC[C@]2(OC[C@@H]2CC[C@@H]3N[C@@H]3C2)CC1, C17H29NO

Rotational constants (GHz): 0.661, 0.208, 0.191

48
C17H29NO
H 3.89 -1.87 -0.06
H -0.54 2.33 -0.22
H -1.12 -1.92 -0.35
C -2.19 -0.38 -1.38
C 3.08 -1.20 0.25
H -1.41 0.81 0.93
O 0.34 0.10 0.07
C 1.31 3.31 -0.73
C 0.42 2.55 0.25
C 2.92 -0.12 -0.82
H 2.17 -1.80 0.29
C 2.39 1.22 -0.34
C 2.04 2.19 -1.47
H 2.04 3.92 -0.19
H 3.17 1.71 0.26
H 0.74 3.97 -1.38
H -5.85 -1.68 -0.87
H 2.36 -0.21 3.50
N -4.92 -1.28 -0.83
C 1.13 1.19 0.55
C 1.47 1.04 2.03
H -4.47 -3.07 0.32
C 3.37 -0.70 1.67
H -1.32 0.06 -1.88
C -0.88 -0.13 0.76
H -2.13 -2.12 -2.64
H -0.69 -0.59 1.73
C -4.01 -2.19 -0.11
H 2.26 -0.50 -1.60
H -3.39 -0.67 1.25
H 0.57 1.19 2.62
H -2.88 0.43 -1.14
H -4.40 -2.96 -2.13
H 4.10 0.12 1.65
H -2.60 -2.22 1.50
H 2.91 2.53 -2.02
H 0.21 3.11 1.16
H 1.36 1.70 -2.17
H 1.38 -1.08 2.34
C -1.74 -1.05 -0.09
C -2.94 -1.53 0.73
H 2.14 1.88 2.28
C -2.87 -1.38 -2.30
H -3.27 -0.89 -3.18
H 3.84 -1.51 2.23
C -3.98 -2.12 -1.59
C 2.12 -0.28 2.44
H 3.88 0.07 -1.29

### C1CC[C@H]2CCC[C@@]2(OC[C@H]2CC[C@H]3N[C@H]3C2)CC1, C17H29NO

Rotational constants (GHz): 0.718, 0.203, 0.179

48
C17H29NO
H 1.90 -1.13 -1.18
H -0.95 -3.20 -3.46
C -1.22 0.56 -0.11
H 0.29 -2.37 2.76
H 0.91 -1.60 -3.27
H 1.16 2.02 0.29
H -2.10 -2.35 -1.19
H -2.82 4.91 0.35
H 1.96 -0.60 0.95
C -0.47 -3.04 -2.50
H -1.42 -1.14 -2.27
C -0.94 2.05 -0.16
C -0.14 -1.55 -0.59
H -1.93 4.49 -1.11
H 2.56 -3.51 1.66
C 2.55 -2.67 0.96
O -0.05 -0.12 -0.52
H -2.06 0.31 -0.77
H 1.67 -3.16 -2.99
H -1.52 -1.91 1.00
C -2.18 2.84 0.24
H 3.60 -2.40 0.79
H 0.01 5.24 2.46
C 1.25 -2.01 -1.17
H -0.44 -4.01 -1.98
C 0.93 -2.46 -2.60
H -2.38 2.69 1.31
H 1.39 4.29 0.90
H 2.41 -1.21 2.53
C -1.98 4.33 -0.03
H 2.73 -3.53 -1.00
H -0.43 -3.22 0.69
C -1.18 -2.00 -1.65
C 0.40 -1.66 1.94
C 1.94 -3.12 -0.38
C 1.87 -1.46 1.61
H 0.01 -0.71 2.31
C -0.70 4.84 0.58
H -1.49 0.28 0.91
H -3.06 2.49 -0.30
N -0.48 4.49 1.99
C 0.39 3.90 0.95
C -0.48 -2.14 0.78
H -0.40 5.84 0.27
C 0.24 2.41 0.73
H 1.24 -3.94 -0.21
H -0.70 2.31 -1.20
H 0.12 1.93 1.70

### C1CC[C@H]2CCC[C@@]23CCN[C@@H]3CC1, C13H23N

Rotational constants (GHz): 0.880, 0.696, 0.521

37
C13H23N
H -0.79 -2.35 -1.68
C -1.55 1.25 0.78
H -1.38 -1.10 -0.14
C 0.25 -2.08 0.77
H 0.04 1.24 -2.74
H -1.41 2.27 1.13
C 0.28 -2.16 -1.84
H -3.35 0.22 1.48
H -2.36 0.85 2.79
H -1.19 0.35 -1.89
H 1.59 0.29 1.78
C 0.55 0.83 -0.69
H 0.87 3.20 1.54
H 1.74 2.62 -1.11
C 1.30 2.33 1.04
C -0.22 0.50 0.60
C -0.73 -0.94 0.73
H -0.33 -2.98 0.97
H -2.10 1.30 -0.16
H -1.05 -0.92 2.72
C 0.45 -0.85 -2.62
C 1.06 -2.31 -0.52
H 0.07 2.94 -0.67
C 0.77 1.01 1.65
C 0.92 2.29 -0.46
H 0.00 -0.98 -3.60
H 1.52 -0.70 -2.79
N -1.63 -0.92 1.89
H 0.94 -1.96 1.61
H 1.93 -1.65 -0.55
H 2.38 2.41 1.17
H 0.61 -2.95 -2.52
H 1.46 -3.32 -0.47
H 0.31 1.16 2.63
H 1.49 0.28 -0.62
C -2.32 0.38 1.80
C -0.11 0.44 -2.01

### C1CC[C@H]2CCC[C@]23CSCC[C@@H]3CC1, C14H24S

Rotational constants (GHz): 0.768, 0.494, 0.356

39
C14H24S
C 0.90 -2.85 -1.56
C 0.68 -1.04 0.24
H 0.72 1.11 1.58
H -1.56 0.93 -0.24
H -0.47 3.35 -0.77
C 1.65 0.85 -1.17
H -2.63 0.06 3.06
C -1.96 0.10 2.20
H -1.40 -1.70 0.23
H 2.50 -1.69 -0.75
H -0.03 -3.33 -1.25
H -2.07 2.23 2.01
H 1.56 -3.63 -1.96
C -1.01 -1.10 2.26
C -0.34 -0.48 -2.01
C -1.30 1.48 2.21
H 1.29 -0.61 1.03
H -0.30 -2.73 1.09
S 0.58 -1.73 -2.93
H -0.92 1.68 3.21
H -0.97 2.29 -2.07
C -0.15 1.66 1.22
C -0.28 2.37 -1.23
C -0.55 -1.68 0.91
H 1.82 -2.86 0.38
H 1.81 3.02 -1.34
C 1.18 2.21 -1.71
H -1.53 -1.90 2.78
C 0.38 0.09 -0.77
H 0.15 2.71 1.22
H 2.27 0.99 -0.29
H -1.31 -0.88 -1.73
C 1.57 -2.13 -0.40
H -0.13 -0.86 2.87
H 2.24 0.30 -1.90
H -2.60 -0.00 1.32
H 1.23 2.25 -2.80
H -0.52 0.32 -2.74
C -0.51 1.24 -0.22

### C1CC[C@H]2CCC[C@@]23CSCC[C@H]3CC1, C14H24S

Rotational constants (GHz): 0.692, 0.522, 0.392

39
C14H24S
H -1.45 0.32 2.63
C -1.06 -0.28 -1.40
C -0.07 0.58 -0.60
H -4.00 1.52 -0.12
C 0.64 -2.44 0.64
H -2.32 2.06 1.61
H 0.07 1.69 1.20
C 0.28 1.86 -1.39
H -3.30 0.03 0.50
C 0.48 -0.62 2.48
H 2.34 -0.49 -2.42
H 0.36 -0.61 3.57
H -0.43 -2.40 0.46
H -1.41 -0.95 1.45
C -3.07 0.94 -0.06
C 1.32 -0.13 -0.52
C -0.65 0.98 0.78
H -0.59 2.35 -1.79
H 1.27 0.10 2.27
H 3.08 0.76 -1.45
H 0.73 0.98 -3.30
H 1.82 0.27 0.37
C -1.98 1.75 0.62
C 0.92 -2.03 2.08
H 0.92 -3.49 0.53
H 2.45 -1.92 -0.39
C 2.12 0.34 -1.76
H -1.26 -1.22 -0.89
H 0.78 2.55 -0.70
H 1.98 -2.15 2.30
H 1.05 -2.06 -1.42
C 1.27 1.41 -2.46
H -1.81 2.66 0.04
H -0.64 -0.54 -2.38
H 0.40 -2.75 2.72
S -2.64 0.51 -1.76
H 1.86 2.23 -2.85
C 1.38 -1.67 -0.45
C -0.83 -0.12 1.84